Tautomeric equilibria, computed (gas phase, 298.15 K, ±2 kJ/mol)

tautomer A: tautomer B | ΔH (A to B) (kJ/mol) | ΔG (A to B) (kJ/mol)
C[Si](C)(C)CC(O)=S: C[Si](C)(C)CC(=O)S | -16 | -19
C[Si](C)(C)C=C(O)S: C[Si](C)(C)CC(=O)S | -79 | -77
CC(CC1CC1)OC(O)=CC(=O)O: CC(CC1CC1)OC(=O)CC(=O)O | -39 | -42
CC(CC1CC1)OC(=O)C=C(O)O: CC(CC1CC1)OC(=O)CC(=O)O | -35 | -38
COCC(=CO)OC(F)(F)F: COCC(C=O)OC(F)(F)F | -26 | -30